Geometry and vibrations, calculated (isolated molecules, Å, at the energy minimum):

COc1ncncc1C(=O)Nc1ccccc1C(F)(F)F, C13H10F3N3O2

Harmonic vibrations (cm^-1): 4, 28, 55, 64, 74, 110, 115, 131, 148, 186, 217, 232, 243, 281, 286, 328, 354, 360, 407, 418, 452, 475, 521, 540, 583, 588, 598, 604, 642, 652, 663, 714, 745, 764, 773, 780, 813, 846, 868, 904, 917, 977, 979, 1014, 1033, 1051, 1057, 1082, 1105, 1144, 1152, 1184, 1185, 1187, 1201, 1207, 1239, 1257, 1284, 1311, 1319, 1332, 1354, 1367, 1425, 1455, 1495, 1496, 1507, 1512, 1524, 1604, 1608, 1628, 1649, 1670, 1746, 3072, 3160, 3186, 3194, 3196, 3209, 3211, 3227, 3268, 3564
Zero-point energy: 587 kJ/mol
Entropy at 298.15 K (vibrations below 60 cm^-1 counted as 60): 569.7 J/(mol K)
Rotational constants (GHz): 0.557, 0.219, 0.162

31
COc1ncncc1C(=O)Nc1ccccc1C(F)(F)F
H -0.329 -1.485 3.825
N -3.642 -2.950 0.552
C -2.843 -2.288 -0.293
O -0.659 -0.585 1.983
H -4.005 -3.285 2.547
O -1.300 -1.009 -2.146
H -3.024 -2.409 -1.352
C 0.838 0.725 -2.765
C -1.638 -1.360 1.502
C 2.714 2.245 -2.897
F 2.961 2.414 1.156
F 2.219 0.400 1.291
H 3.519 2.876 -1.013
C 0.890 0.749 -1.369
H 0.089 0.123 -3.248
F 0.847 2.055 1.316
C 1.983 1.609 0.746
C -1.804 -1.461 0.109
H 3.417 2.819 -3.483
C -0.520 -0.501 3.408
H 1.682 1.429 -4.589
C 1.744 1.467 -3.511
C 2.773 2.277 -1.512
C 1.876 1.542 -0.748
C -3.376 -2.765 1.837
N -2.413 -2.002 2.359
C -1.012 -0.799 -0.982
H 0.107 0.081 0.433
H -1.424 -0.090 3.848
N 0.004 0.016 -0.568
H 0.325 0.160 3.564

COc1ncncc1[C@H](N)C#CN1CN[C@H]2CCCCCC[C@H]2C1, C18H27N5O

Harmonic vibrations (cm^-1): 4, 26, 28, 48, 64, 99, 115, 120, 127, 138, 148, 169, 185, 197, 224, 252, 260, 281, 294, 298, 327, 336, 341, 349, 384, 408, 434, 450, 469, 485, 490, 498, 521, 548, 597, 598, 604, 613, 670, 682, 733, 743, 750, 776, 796, 815, 827, 865, 882, 887, 892, 908, 930, 950, 960, 974, 989, 1006, 1016, 1030, 1041, 1057, 1061, 1074, 1089, 1118, 1136, 1138, 1151, 1156, 1164, 1174, 1179, 1180, 1182, 1204, 1220, 1229, 1235, 1258, 1273, 1275, 1279, 1290, 1293, 1312, 1318, 1334, 1340, 1352, 1362, 1373, 1379, 1384, 1389, 1393, 1396, 1400, 1403, 1412, 1413, 1428, 1433, 1460, 1480, 1485, 1489, 1489, 1491, 1494, 1498, 1504, 1506, 1512, 1514, 1516, 1620, 1633, 1661, 2300, 3005, 3010, 3014, 3017, 3024, 3028, 3033, 3048, 3052, 3054, 3059, 3060, 3061, 3066, 3068, 3070, 3078, 3095, 3097, 3136, 3143, 3166, 3169, 3191, 3493, 3502, 3579
Zero-point energy: 1171 kJ/mol
Entropy at 298.15 K (vibrations below 60 cm^-1 counted as 60): 649.2 J/(mol K)
Rotational constants (GHz): 0.443, 0.135, 0.117

51
COc1ncncc1[C@H](N)C#CN1CN[C@H]2CCCCCC[C@H]2C1
H -2.840 2.780 3.663
H -1.980 -1.224 1.668
H -4.186 -0.556 2.839
C -1.409 2.414 2.115
N 0.987 2.214 -0.761
H -0.323 -2.766 0.070
H 4.372 -0.404 -2.314
H -0.082 -0.102 0.129
H -1.041 2.650 -0.741
C -2.036 2.067 3.463
H -4.064 0.979 2.022
C -2.594 0.647 3.582
C -2.187 0.292 0.130
N 3.945 -1.594 -0.683
C -2.760 -0.571 1.262
C 3.191 -1.794 -4.106
H -2.847 1.151 -0.024
H -0.900 -2.648 -1.617
C -3.468 0.153 2.422
C 2.624 0.361 -1.439
H -3.183 0.608 4.500
H -1.292 2.211 4.250
C 2.754 -1.649 -2.808
H -0.918 3.384 2.199
H -2.201 2.534 1.375
H 0.052 -4.053 -1.113
C -0.411 1.761 -0.832
C 1.584 -2.364 -2.496
H 0.619 3.686 0.639
H -3.498 -1.237 0.811
N 2.569 -2.552 -5.026
N 0.976 1.926 1.677
C 1.868 1.245 -1.109
H -1.781 -0.068 3.731
C -0.740 0.763 0.276
C 3.479 -0.779 -1.811
N 0.947 -3.114 -3.374
O 1.110 -2.269 -1.246
C -0.095 -2.986 -0.968
H -0.585 1.325 -1.815
H 1.646 1.165 1.660
H 4.085 -1.277 -4.433
H 2.294 3.111 0.595
H -2.236 -0.281 -0.800
C 1.481 -3.167 -4.603
C -0.388 1.369 1.646
H 0.955 -3.784 -5.319
C 1.253 2.802 0.563
H -0.377 0.554 2.370
H 4.494 -1.011 -0.064
H 3.137 -1.900 -0.154

COc1ncncc1[C@H](N)C#CN1CN[C@@H]2CCCCCC[C@@H]2C1, C18H27N5O

Harmonic vibrations (cm^-1): 8, 14, 22, 41, 56, 105, 115, 123, 141, 145, 165, 176, 193, 210, 228, 230, 242, 268, 276, 282, 290, 340, 347, 354, 363, 391, 431, 446, 458, 473, 490, 501, 506, 544, 553, 572, 600, 638, 642, 669, 747, 761, 782, 790, 812, 820, 838, 848, 867, 882, 899, 917, 924, 943, 965, 966, 994, 1018, 1021, 1036, 1041, 1061, 1066, 1078, 1100, 1112, 1135, 1142, 1150, 1157, 1169, 1175, 1184, 1190, 1198, 1205, 1220, 1226, 1234, 1260, 1264, 1268, 1280, 1293, 1305, 1324, 1326, 1333, 1339, 1347, 1368, 1370, 1372, 1382, 1391, 1392, 1397, 1401, 1406, 1412, 1421, 1424, 1429, 1459, 1482, 1490, 1492, 1493, 1495, 1499, 1508, 1508, 1510, 1513, 1514, 1522, 1622, 1628, 1648, 2308, 2959, 2995, 3005, 3010, 3014, 3017, 3023, 3027, 3034, 3042, 3054, 3061, 3064, 3066, 3072, 3077, 3083, 3092, 3097, 3122, 3143, 3173, 3188, 3208, 3497, 3513, 3595
Zero-point energy: 1171 kJ/mol
Entropy at 298.15 K (vibrations below 60 cm^-1 counted as 60): 652.3 J/(mol K)
Rotational constants (GHz): 0.477, 0.093, 0.090

51
COc1ncncc1[C@H](N)C#CN1CN[C@@H]2CCCCCC[C@@H]2C1
H 2.850 2.184 1.318
H -0.956 -3.657 3.719
C -2.763 -5.515 -1.530
N -1.470 -5.223 -1.726
C -0.674 -3.904 1.718
C 1.631 5.155 -0.097
C 0.781 0.662 0.970
C 1.067 -4.628 -2.075
C 2.134 2.708 0.678
C 0.744 2.187 1.028
H 2.401 4.053 -1.798
H -3.290 -5.918 -2.385
H 1.498 0.279 1.695
H -0.576 4.726 -1.771
H 0.573 -4.028 -2.835
C 0.246 4.035 -1.983
C -0.547 -1.249 1.420
H -1.329 0.321 -0.663
N -1.669 2.042 0.434
H 1.110 0.332 -0.027
H 2.139 6.120 -0.046
H 1.002 -5.676 -2.356
N -3.456 -5.366 -0.415
H 3.453 4.365 0.689
C -1.439 -4.511 0.560
C 2.383 4.205 0.843
H -2.513 0.157 0.647
H 0.351 -4.285 1.666
H -1.000 2.314 -1.858
H 2.181 4.492 1.878
C -0.399 2.729 0.146
H 0.512 2.465 2.062
H -1.146 -5.202 3.227
H 0.266 3.909 -3.068
H 1.677 5.585 -2.201
H -1.977 2.297 1.365
C 1.556 4.707 -1.564
C -0.826 -4.727 -0.686
C -0.598 -2.449 1.557
H 2.101 -4.324 -1.959
N -1.337 -4.238 2.985
H 0.692 1.961 -1.586
C -1.567 0.613 0.368
C -2.770 -4.859 0.628
H 2.383 2.408 -0.343
H 0.622 5.342 0.273
H -3.310 -4.725 1.555
O 0.469 -4.409 -0.796
C -0.100 2.681 -1.362
H -0.581 3.767 0.418
N -0.531 0.093 1.280

COc1ncncc1[C@H](OC(=O)O)[C@@H]1CN[C@H](S(N)(=O)=O)C1, C11H16N4O6S

Harmonic vibrations (cm^-1): 26, 39, 52, 68, 77, 84, 99, 114, 118, 148, 181, 195, 198, 215, 236, 242, 272, 296, 313, 321, 324, 351, 384, 392, 417, 483, 501, 509, 545, 558, 586, 614, 627, 641, 643, 663, 686, 693, 764, 804, 810, 831, 845, 879, 900, 910, 948, 956, 965, 985, 1010, 1015, 1033, 1061, 1086, 1101, 1112, 1132, 1151, 1159, 1185, 1187, 1197, 1204, 1228, 1230, 1244, 1254, 1262, 1302, 1314, 1324, 1338, 1342, 1345, 1384, 1389, 1398, 1420, 1434, 1439, 1461, 1463, 1495, 1497, 1507, 1519, 1532, 1586, 1620, 1636, 1794, 3048, 3063, 3065, 3085, 3095, 3102, 3145, 3149, 3153, 3178, 3181, 3192, 3495, 3556, 3634, 3817
Zero-point energy: 783 kJ/mol
Entropy at 298.15 K (vibrations below 60 cm^-1 counted as 60): 620.3 J/(mol K)
Rotational constants (GHz): 0.385, 0.207, 0.175

38
COc1ncncc1[C@H](OC(=O)O)[C@@H]1CN[C@H](S(N)(=O)=O)C1
H -2.960 -0.567 -1.513
C 3.812 1.190 -1.999
H -0.792 2.320 -1.393
N -2.375 1.756 -0.135
C 2.925 1.622 1.863
N -2.717 -1.430 2.241
H -2.151 -1.495 -0.264
O 0.090 -4.077 -0.973
H -0.264 1.724 0.191
H -3.947 0.452 0.375
H -1.911 -2.033 2.113
O 2.054 0.884 1.002
O 0.277 -1.941 -1.167
O -3.226 0.897 2.893
N 3.105 0.527 -2.900
H 1.394 -0.602 -3.156
C 1.565 0.047 -1.125
C 2.414 0.777 -0.275
O -0.362 -2.808 0.828
S -2.351 0.153 2.037
C 0.295 -0.587 -0.633
C -0.026 -2.914 -0.326
N 3.529 1.347 -0.700
O -0.933 0.346 2.120
H 2.449 1.586 2.836
H 3.023 2.648 1.517
C -2.268 -0.497 -0.676
H 0.289 -0.637 0.452
C -0.995 1.593 -0.609
H -0.145 -4.761 -0.337
H -0.901 0.141 -2.229
H 3.909 1.162 1.894
C -0.945 0.143 -1.140
H 4.724 1.659 -2.343
C -2.859 0.484 0.328
H -3.214 -1.576 3.107
C 1.979 -0.040 -2.438
H -2.494 2.505 0.534

COc1ncncc1CCO, C7H10N2O2

Harmonic vibrations (cm^-1): 49, 86, 118, 138, 171, 202, 249, 296, 310, 338, 426, 486, 509, 566, 609, 648, 766, 808, 868, 888, 947, 965, 1008, 1054, 1060, 1088, 1142, 1185, 1186, 1205, 1220, 1241, 1274, 1326, 1350, 1374, 1388, 1420, 1432, 1459, 1478, 1495, 1508, 1515, 1520, 1618, 1635, 3034, 3053, 3064, 3107, 3115, 3147, 3170, 3176, 3193, 3831
Zero-point energy: 452 kJ/mol
Entropy at 298.15 K (vibrations below 60 cm^-1 counted as 60): 422.5 J/(mol K)
Rotational constants (GHz): 1.411, 1.010, 0.663

21
COc1ncncc1CCO
C -0.129 0.806 0.196
H 0.620 -2.378 -2.082
N 1.736 2.123 -0.564
O 0.240 -0.075 3.023
N 1.115 0.151 -1.750
H -0.592 -1.451 1.708
H -2.119 0.193 0.642
C 1.868 1.240 -1.536
H -1.483 1.464 1.695
H 1.015 0.028 2.466
O -0.656 -1.123 -1.024
H 0.591 2.607 1.090
C -1.232 0.540 1.173
H -0.493 -1.423 -3.073
C 0.139 -0.055 -0.886
H 2.669 1.405 -2.244
H -1.667 -0.690 2.885
H -1.125 -2.765 -2.078
C 0.724 1.886 0.292
C -0.387 -1.973 -2.142
C -0.835 -0.510 2.208